Conformers, calculated (isolated molecules, atoms numbered as in the SMILES, hydrogens last, machine-learned potential, ±0.004 eV)

**COC(=O)C[C@H](C)O[C@@H]1CCOC1**

conformer,shape,ΔE (eV)
1,C1-O2-C3-O4 -5°; O2-C3-C5-C6 -114°; C3-C5-C6-C7 -177°; C5-C6-O8-C9 -142°; C6-O8-C9-C10 -174°,0.000
2,C1-O2-C3-O4 5°; O2-C3-C5-C6 56°; C3-C5-C6-C7 175°; C5-C6-O8-C9 -152°; C6-O8-C9-C10 -175°,0.014
3,C1-O2-C3-O4 -2°; O2-C3-C5-C6 164°; C3-C5-C6-C7 -70°; C5-C6-O8-C9 -170°; C6-O8-C9-C10 -99°,0.097
4,C1-O2-C3-O4 0°; O2-C3-C5-C6 -154°; C3-C5-C6-C7 -175°; C5-C6-O8-C9 -131°; C6-O8-C9-C10 -76°,0.103

**COC(=O)C[C@H](C)n1cnnn1**

conformer,shape,ΔE (eV)
1,C1-O2-C3-O4 0°; O2-C3-C5-C6 -163°; C3-C5-C6-C7 -172°; C5-C6-N8-C9 -108°,0.000
2,C1-O2-C3-O4 -2°; O2-C3-C5-C6 165°; C3-C5-C6-C7 -73°; C5-C6-N8-C9 -126°,0.056
3,C1-O2-C3-O4 0°; O2-C3-C5-C6 173°; C3-C5-C6-C7 64°; C5-C6-N8-C9 95°,0.064
4,C1-O2-C3-O4 -2°; O2-C3-C5-C6 169°; C3-C5-C6-C7 -70°; C5-C6-N8-C9 114°,0.079
5,C1-O2-C3-O4 2°; O2-C3-C5-C6 28°; C3-C5-C6-C7 -179°; C5-C6-N8-C9 -114°,0.092

**COC(=O)C[C@H](CO)c1nnoc1Cl**

conformer,shape,ΔE (eV)
1,C1-O2-C3-O4 0°; O2-C3-C5-C6 165°; C3-C5-C6-C7 -68°; C5-C6-C7-O8 -53°; C6-C7-O8-H23 -66°; hydrogen bond O8-H···N10 2.19 Å,0.000
2,C1-O2-C3-O4 0°; O2-C3-C5-C6 -171°; C3-C5-C6-C7 -172°; C5-C6-C7-O8 60°; C6-C7-O8-H23 -179°,0.019
3,C1-O2-C3-O4 0°; O2-C3-C5-C6 -98°; C3-C5-C6-C7 -171°; C5-C6-C7-O8 -53°; C6-C7-O8-H23 -63°; hydrogen bond O8-H···N10 2.18 Å,0.021
4,C1-O2-C3-O4 -2°; O2-C3-C5-C6 -88°; C3-C5-C6-C7 -63°; C5-C6-C7-O8 71°; C6-C7-O8-H23 -79°; hydrogen bond O8-H···O4 2.05 Å,0.055
5,C1-O2-C3-O4 0°; O2-C3-C5-C6 -36°; C3-C5-C6-C7 -63°; C5-C6-C7-O8 -54°; C6-C7-O8-H23 -67°; hydrogen bond O8-H···N10 2.19 Å,0.078

**COC(=O)C[C@](COC/C=N\O)(CSCP(C)C)c1nnno1**

conformer,shape,ΔE (eV)
1,C1-O2-C3-O4 0°; O2-C3-C5-C6 180°; C3-C5-C6-C7 63°; C5-C6-C7-O8 58°; C6-C7-O8-C9 163°,0.000
2,C1-O2-C3-O4 0°; O2-C3-C5-C6 -175°; C3-C5-C6-C7 -59°; C5-C6-C7-O8 -52°; C6-C7-O8-C9 178°,0.002
3,C1-O2-C3-O4 0°; O2-C3-C5-C6 170°; C3-C5-C6-C7 69°; C5-C6-C7-O8 59°; C6-C7-O8-C9 165°,0.039
4,C1-O2-C3-O4 -1°; O2-C3-C5-C6 173°; C3-C5-C6-C7 -64°; C5-C6-C7-O8 -62°; C6-C7-O8-C9 121°,0.060
5,C1-O2-C3-O4 -3°; O2-C3-C5-C6 -79°; C3-C5-C6-C7 72°; C5-C6-C7-O8 58°; C6-C7-O8-C9 -175°,0.072